Torsional profiles, calculated (gas phase, the rest relaxed at each angle, atoms numbered as in the SMILES, hydrogens last, machine-learned potential, ±0.004 eV):

**Cc1ccc(-c2ccc(-c3ccccc3)s2)cc1**

C8-C9-C10-C11 angle (degrees): torsional energy (eV)
0: 0.012
30: 0.000
60: 0.055
90: 0.114
120: 0.053
150: 0.000
180: 0.012
210: 0.000
240: 0.053
270: 0.114
300: 0.055
330: 0.000

**O=CCC(=O)Cl**

O1-C2-C3-C4 angle (degrees): torsional energy (eV)
0: 0.024
30: 0.076
60: 0.097
90: 0.050
120: 0.007
150: 0.002
180: 0.013
210: 0.002
240: 0.007
270: 0.050
300: 0.097
330: 0.076

**CC(=O)O[C@@H](F)Cl**

C2-O4-C5-F6 angle (degrees): torsional energy (eV)
0: 0.386
30: 0.265
60: 0.063
90: 0.000
120: 0.008
150: 0.001
180: 0.064
210: 0.268
240: 0.403
270: 0.233
300: 0.123
330: 0.240

**ClCc1cccc([C@@H]2CO2)c1**

Cl1-C2-C3-C4 angle (degrees): torsional energy (eV)
0: 0.053
30: 0.038
60: 0.013
90: 0.000
120: 0.012
150: 0.040
180: 0.062
210: 0.053
240: 0.031
270: 0.014
300: 0.020
330: 0.042